# Isomers, computed (isolated molecules, 298.15 K, ±0.8 kcal/mol)

## C10H12N2O2

isomer,relative enthalpy (kcal/mol)
Nc1ccc(CNC(=O)CC=O)cc1,0.0
N/C=N\OC(=O)CCc1ccccc1,28.6
O=C(Cc1ccncc1)NC[C@@H]1CO1,28.7
C/C=N/OC(=O)Cc1ccc(N)cc1,34.4
Cc1ccc(/C=N/OC(=O)CN)cc1,36.4
CC/C=N/OC(=O)Cc1ccncc1,41.5

## C16H25N3O3SSi

isomer,relative enthalpy (kcal/mol)
COc1cc([C@@H](O)c2csc(NN)n2)ccc1CCO[Si](C)(C)C,0.0
C[Si](C)(C)c1cccc(C(N)=O)c1S(=O)(=O)N[C@@H]1C[C@@H]2CCN[C@@H]21,1.9
CCOc1cc([Si](C)(C)C)c(S[C@@H](C)c2nc(NC)no2)cc1O,18.4